## Isomers of C8H12F3NO3 (calculated, isolated molecules, 298.15 K, ±1 kJ/mol)

isomer: enthalpy above the lowest of these (kJ/mol)
COC(=O)[C@]1(C)C[C@@H](OC(F)(F)F)CN1: 3.9
COC(=O)[C@]1(C)C[C@H](OC(F)(F)F)CN1: 0.0